Conformers (calculated, isolated molecules, atoms numbered as in the SMILES, hydrogens last, ±0.004 eV):

CC(C)(C)[C@H]1CSCN[C@@H]1NS(=O)(=O)c1ccc2snnc2c1

| conformer | shape | relative energy (eV) |
| --- | --- | --- |
| 1 | C1-C2-C5-C6 -80°; N9-C10-N11-S12 76°; C10-N11-S12-O13 40°; N11-S12-C15-C16 91°; C2 on C5 equatorial; N11 on C10 equatorial | 0.000 |
| 2 | C1-C2-C5-C6 158°; N9-C10-N11-S12 78°; C10-N11-S12-O13 177°; N11-S12-C15-C16 -81°; C2 on C5 equatorial; N11 on C10 equatorial | 0.001 |
| 3 | C1-C2-C5-C6 -83°; N9-C10-N11-S12 87°; C10-N11-S12-O13 178°; N11-S12-C15-C16 76°; C2 on C5 axial; N11 on C10 axial | 0.038 |
| 4 | C1-C2-C5-C6 157°; N9-C10-N11-S12 74°; C10-N11-S12-O13 -164°; N11-S12-C15-C16 70°; C2 on C5 axial; N11 on C10 axial; hydrogen bond N9-H···O14 2.29 Å | 0.075 |

CC(=O)CC=C=CCN

| conformer | shape | relative energy (eV) |
| --- | --- | --- |
| 1 | C1-C2-C4-C5 -175°; C2-C4-C5-C6 125°; C6-C7-C8-N9 1°; C7-C8-N9-H19 -57° | 0.000 |
| 2 | C1-C2-C4-C5 -84°; C2-C4-C5-C6 119°; C6-C7-C8-N9 4°; C7-C8-N9-H19 60° | 0.015 |
| 3 | C1-C2-C4-C5 82°; C2-C4-C5-C6 -110°; C6-C7-C8-N9 125°; C7-C8-N9-H19 175° | 0.031 |
| 4 | C1-C2-C4-C5 -83°; C2-C4-C5-C6 111°; C6-C7-C8-N9 124°; C7-C8-N9-H19 -67° | 0.031 |
| 5 | C1-C2-C4-C5 166°; C2-C4-C5-C6 -131°; C6-C7-C8-N9 124°; C7-C8-N9-H19 176° | 0.035 |

O=C(O)c1ccc2nc(Br)[nH]c2c1

| conformer | shape | relative energy (eV) |
| --- | --- | --- |
| 1 | O1-C2-O3-H14 0°; O1-C2-C4-C5 179° | 0.000 |
| 2 | O1-C2-O3-H14 0°; O1-C2-C4-C5 0° | 0.008 |
| 3 | O1-C2-O3-H14 173°; O1-C2-C4-C5 161° | 0.257 |
| 4 | O1-C2-O3-H14 -170°; O1-C2-C4-C5 23° | 0.306 |